Tautomers, calculated (gas phase, 298.15 K, ±0.02 eV)

tautomer A: tautomer B, ΔH (A to B) (eV), ΔG (A to B) (eV)
C=Cc1ccc(C(N)=O)cc1: C=Cc1ccc(C(=N)O)cc1, 0.489, 0.502
CC(=O)Cc1ccc(CN)cc1: CC(O)=Cc1ccc(CN)cc1, 0.310, 0.343
CC(=O)Cc1ccc(CN)cc1: C=C(O)Cc1ccc(CN)cc1, 0.494, 0.521
CC(=O)Cc1ccc(N)cc1: C=C(O)Cc1ccc(N)cc1, 0.495, 0.522
CC(=O)Cc1ccc(N)cc1: CC(O)=Cc1ccc(N)cc1, 0.315, 0.346
CC(=O)Nc1ccc(C(C)C)cc1: CC(O)=Nc1ccc(C(C)C)cc1, 0.452, 0.473
CC(=O)Nc1ccc(C(C)C)cc1: C=C(O)Nc1ccc(C(C)C)cc1, 1.049, 1.078
CC(=O)Nc1ccc(CO)cc1: C=C(O)Nc1ccc(CO)cc1, 1.049, 1.077
CC(=O)Nc1ccc(CO)cc1: CC(O)=Nc1ccc(CO)cc1, 0.430, 0.450
CC(=O)Nc1ccc(Cc2ccccc2)cc1: C=C(O)Nc1ccc(Cc2ccccc2)cc1, 1.048, 1.076
CC(=O)Nc1ccc(Cc2ccccc2)cc1: CC(O)=Nc1ccc(Cc2ccccc2)cc1, 0.438, 0.457